Proton affinity by substituent (computed, gas phase, 298.15 K, ±1.7 kJ/mol)

| substituent | molecule | product | proton affinity (kJ/mol) |
| --- | --- | --- | --- |
| H | CSCN | C[SH+]CN | 850 |
| isopropenyl | C=C(C)CSCN | C=C(C)C[SH+]CN | 857 |
| amino | NCSCN | NC[SH+]CN | 858 |
| carbamoyl | NCSCC(N)=O | NC[SH+]CC(N)=O | 862 |
| aminomethyl | NCCSCN | NCC[SH+]CN | 887 |